Conformers of Cc1ccc([C@H](O)CC(=O)CCO)cc1 (calculated, isolated molecules, atoms numbered as in the SMILES, hydrogens last, ±0.004 eV)

conformer: shape | ΔE (eV)
- 1: C4-C5-C6-O7 -163°; C5-C6-O7-H22 177°; C5-C6-C8-C9 -177°; C6-C8-C9-O10 -12°; C8-C9-C11-C12 173°; hydrogen bond O7-H···O10 2.06 Å; hydrogen bond O13-H···O10 2.17 Å | 0.000
- 2: C4-C5-C6-O7 -161°; C5-C6-O7-H22 -87°; C5-C6-C8-C9 59°; C6-C8-C9-O10 65°; C8-C9-C11-C12 173°; hydrogen bond O7-H···O10 2.02 Å; hydrogen bond O13-H···O10 2.18 Å | 0.008
- 3: C4-C5-C6-O7 -142°; C5-C6-O7-H22 60°; C5-C6-C8-C9 -175°; C6-C8-C9-O10 68°; C8-C9-C11-C12 -178°; hydrogen bond O13-H···O10 2.15 Å | 0.057
- 4: C4-C5-C6-O7 40°; C5-C6-O7-H22 179°; C5-C6-C8-C9 -59°; C6-C8-C9-O10 -72°; C8-C9-C11-C12 -171°; hydrogen bond O13-H···O10 2.14 Å | 0.083
- 5: C4-C5-C6-O7 -159°; C5-C6-O7-H22 176°; C5-C6-C8-C9 -178°; C6-C8-C9-O10 -7°; C8-C9-C11-C12 179°; hydrogen bond O7-H···O10 2.08 Å | 0.135